# Reaction energies, computed (gas phase, 298.15 K, machine-learned potential, ±3 kJ/mol)

reaction	type	ΔH (kJ/mol)	ΔG (kJ/mol)
CN(C)C1CCC(O)C1 + chlorine (ClCl) -> CN(C)C1CCC(O)C1Cl + hydrogen chloride (Cl)	chlorination of a saturated carbon	-124.2	-122.1
CN(C)C1CCC(O)C1 -> CN(C)C1C=CCC1 + water (O)	loss of water	44.2	-4.8
CN(C)C1CCC(O)C1 -> CN(C)C1CC=CC1 + water (O)	loss of water	41.0	-7.4
CN(C)C1CCC(O)C1 + chlorine (ClCl) -> CN(C)C1(Cl)CCC(O)C1 + hydrogen chloride (Cl)	chlorination of a saturated carbon	-152.7	-151.7
CN(C)C1CCC(O)C1 -> CN(C)C1CCC(=O)C1 + hydrogen ([H][H])	loss of hydrogen from the alcohol	53.2	14.0
CN(C)C1CCC(OC(F)(F)F)C1 + chlorine (ClCl) -> CN(C)C1CCC(OC(F)(F)F)C1Cl + hydrogen chloride (Cl)	chlorination of a saturated carbon	-121.8	-119.0
CN(C)C1CCC(OC(F)(F)F)C1 + chlorine (ClCl) -> CN(C)C1CC(Cl)C(OC(F)(F)F)C1 + hydrogen chloride (Cl)	chlorination of a saturated carbon	-123.9	-119.9
CN(C)C1CCC(S(C)(=O)=O)C1 + chlorine (ClCl) -> CN(C)C1CC(Cl)C(S(C)(=O)=O)C1 + hydrogen chloride (Cl)	chlorination of a saturated carbon	-126.6	-124.0
CN(C)C1CCC(S(C)(=O)=O)C1 + chlorine (ClCl) -> CN(C)C1CCC(S(=O)(=O)CCl)C1 + hydrogen chloride (Cl)	chlorination of a saturated carbon	-96.4	-93.3
CN(C)C1CCC([SiH3])C1 + chlorine (ClCl) -> CN(C)C1CC([SiH3])CC1Cl + hydrogen chloride (Cl)	chlorination of a saturated carbon	-131.4	-129.3
CN(C)C1CCC([SiH3])C1 + chlorine (ClCl) -> CN(C)C1(Cl)CCC([SiH3])C1 + hydrogen chloride (Cl)	chlorination of a saturated carbon	-160.2	-158.6
dimethylaminocyclopentane (CN(C)C1CCCC1) + chlorine (ClCl) -> CN(C)C1CCCC1Cl + hydrogen chloride (Cl)	chlorination of a saturated carbon	-132.6	-127.0
dimethylaminocyclopentane (CN(C)C1CCCC1) + chlorine (ClCl) -> CN(C)C1CCC(Cl)C1 + hydrogen chloride (Cl)	chlorination of a saturated carbon	-134.8	-129.7
COC(=O)C1CCC(B(O)O)C1 + chlorine (ClCl) -> COC(=O)C1(Cl)CCC(B(O)O)C1 + hydrogen chloride (Cl)	chlorination of a saturated carbon	-108.9	-109.4
COC(=O)C1CCC(B(O)O)C1 + water (O) -> methanol (CO) + O=C(O)C1CCC(B(O)O)C1	hydrolysis of the C(=O)-O bond	36.8	25.9
COC(=O)C1CCC(B(O)O)C1 + methane (C) -> CC1CCC(B(O)O)C1 + methyl formate (COC=O)	exchange of groups with methane	58.6	43.2
COC(=O)C1CCC(B(O)O)C1 + chlorine (ClCl) -> O=C(OCCl)C1CCC(B(O)O)C1 + hydrogen chloride (Cl)	chlorination of a saturated carbon	-119.5	-116.6
COC(=O)C1CCC(Br)C1 + chlorine (ClCl) -> COC(=O)C1(Cl)CCC(Br)C1 + hydrogen chloride (Cl)	chlorination of a saturated carbon	-111.7	-110.0
COC(=O)C1CCC(Br)C1 + water (O) -> methanol (CO) + O=C(O)C1CCC(Br)C1	hydrolysis of the C(=O)-O bond	21.1	15.5
COC(=O)C1CCC(Br)C1 -> COC(=O)C1C=CCC1 + hydrogen bromide (Br)	loss of hydrogen bromide	70.4	23.9
COC(=O)C1CCC(Br)C1 -> COC(=O)C1CC=CC1 + hydrogen bromide (Br)	loss of hydrogen bromide	71.0	24.1
COC(=O)C1CCC(Br)C1 + chlorine (ClCl) -> COC(=O)C1CCC(Br)C1Cl + hydrogen chloride (Cl)	chlorination of a saturated carbon	-123.9	-121.6
COC(=O)C1CCC(Br)C1 + ammonia (N) -> COC(=O)C1CCC(N)C1 + hydrogen bromide (Br)	exchange of bromine for amino	22.1	23.8
COC(=O)C1CCC(Br)C1 + hydrogen chloride (Cl) -> COC(=O)C1CCC(Cl)C1 + hydrogen bromide (Br)	exchange of bromine for chlorine	7.8	7.3
COC(=O)C1CCC(Br)C1 + methane (C) -> CC1CCC(Br)C1 + methyl formate (COC=O)	exchange of groups with methane	40.9	30.8
COC(=O)C1CCC(C#N)C1 + methane (C) -> hydrogen cyanide (C#N) + COC(=O)C1CCC(C)C1	exchange of groups with methane	40.1	37.7
COC(=O)C1CCC(C#N)C1 + chlorine (ClCl) -> COC(=O)C1CCC(Cl)(C#N)C1 + hydrogen chloride (Cl)	chlorination of a saturated carbon	-111.5	-108.5
COC(=O)C1CCC(C#N)C1 + water (O) -> methanol (CO) + N#CC1CCC(C(=O)O)C1	hydrolysis of the C(=O)-O bond	21.8	16.5
COC(=O)C1CCC(C#N)C1 + water (O) -> COC(=O)C1CCC(C(N)=O)C1	addition of water to the C≡N bond	-80.4	-30.2
COC(=O)C1CCC(C#N)C1 + chlorine (ClCl) -> COC(=O)C1(Cl)CCC(C#N)C1 + hydrogen chloride (Cl)	chlorination of a saturated carbon	-115.7	-113.7
COC(=O)C1CCC(C#N)C1 + methane (C) -> CC1CCC(C#N)C1 + methyl formate (COC=O)	exchange of groups with methane	38.6	28.8